## Reaction thermochemistry (calculated, isolated molecules, 298.15 K, ±0.6 kcal/mol)

reaction: type, heat of reaction (kcal/mol), ΔG (kcal/mol)
CSC(O)C(=O)OCCl + ClCl (chlorine) → CSC(O)(Cl)C(=O)OCCl + Cl (hydrogen chloride): chlorination of a saturated carbon, -26.8, -26.1